Bond lengths and angles (calculated, gas phase, atoms numbered as in the SMILES, hydrogens last):

**CSc1nc(Br)c(OCC[C@@]2(F)CCc3ccccc32)c(S)c1F**

bond     length (Å)
C1-S2    1.797
S2-C3    1.752
C3:N4    1.331
N4:C5    1.321
C5-Br6   1.891
C5:C7    1.390
C7-O8    1.362
O8-C9    1.439
C9-C10   1.513
C10-C11  1.520
C11-F12  1.413
C11-C13  1.531
C13-C14  1.537
C14-C15  1.506
C15:C16  1.390
C16:C17  1.392
C17:C18  1.395
C18:C19  1.391
C19:C20  1.390
C7:C21   1.406
C21-S22  1.747
C21:C23  1.383
C23-F24  1.338
C23:C3   1.392
C20-C11  1.506
C20:C15  1.393

angle       value (degrees)
C1-S2-C3    99.6
S2-C3-N4    120.6
S2-C3-C23   118.5
N4-C3-C23   120.9
C3-N4-C5    118.4
N4-C5-Br6   116.4
N4-C5-C7    124.9
Br6-C5-C7   118.8
C5-C7-O8    122.4
C5-C7-C21   117.4
O8-C7-C21   120.2
C7-O8-C9    112.6
O8-C9-C10   109.1
C9-C10-C11  116.9

**CSc1nc(Br)ncc1CCCc1ccccc1**

bond     length (Å)
C1-S2    1.797
S2-C3    1.745
C3:N4    1.332
N4:C5    1.325
C5-Br6   1.890
C5:N7    1.316
N7:C8    1.343
C8:C9    1.382
C9-C10   1.500
C10-C11  1.537
C11-C12  1.533
C12-C13  1.511
C13:C14  1.396
C14:C15  1.390
C15:C16  1.391
C16:C17  1.390
C17:C18  1.391
C9:C3    1.408
C18:C13  1.394

angle       value (degrees)
C1-S2-C3    100.6
S2-C3-N4    118.3
S2-C3-C9    119.5
N4-C3-C9    122.2
C3-N4-C5    115.8
N4-C5-Br6   115.2
N4-C5-N7    128.6
Br6-C5-N7   116.2
C5-N7-C8    114.2
N7-C8-C9    124.2
C8-C9-C10   121.3
C8-C9-C3    114.8
C10-C9-C3   123.9
C9-C10-C11  114.7

**CSc1nc(C#C[C@@H]2CCc3c[nH]nc32)no1**

bond     length (Å)
C1-S2    1.802
S2-C3    1.728
C3:N4    1.297
N4:C5    1.381
C5-C6    1.420
C6#C7    1.207
C7-C8    1.463
C8-C9    1.561
C9-C10   1.551
C10-C11  1.497
C11:C12  1.374
C12:N13  1.362
N13:N14  1.350
N14:C15  1.322
C5:N16   1.309
N16:O17  1.406
O17:C3   1.337
C15-C8   1.503
C15:C11  1.400

angle      value (degrees)
C1-S2-C3   97.9
S2-C3-N4   128.8
S2-C3-O17  116.8
N4-C3-O17  114.5
C3-N4-C5   101.3
N4-C5-C6   123.2
N4-C5-N16  115.1
C6-C5-N16  121.7
C5-C6-C7   178.7
C6-C7-C8   177.7
C7-C8-C9   111.7
C7-C8-C15  111.4
C9-C8-C15  100.2
C8-C9-C10  107.0

**CSc1nc(C(=O)Oc2cccnc2Cl)c2cncnc2n1**

bond      length (Å)
C1-S2     1.797
S2-C3     1.737
C3:N4     1.371
N4:C5     1.304
C5-C6     1.502
C6=O7     1.198
C6-O8     1.349
O8-C9     1.384
C9:C10    1.379
C10:C11   1.389
C11:C12   1.386
C12:N13   1.338
N13:C14   1.316
C14-Cl15  1.725
C5:C16    1.421
C16:C17   1.413
C17:N18   1.314
N18:C19   1.358
C19:N20   1.313
N20:C21   1.353
C21:N22   1.355
N22:C3    1.311
C14:C9    1.395
C21:C16   1.408

angle      value (degrees)
C1-S2-C3   100.3
S2-C3-N4   112.0
S2-C3-N22  120.6
N4-C3-N22  127.4
C3-N4-C5   116.1
N4-C5-C6   117.0
N4-C5-C16  122.7
C6-C5-C16  120.3
C5-C6-O7   123.9
C5-C6-O8   111.2
O7-C6-O8   124.9
C6-O8-C9   115.5
O8-C9-C10  119.7
O8-C9-C14  121.2